## Calculated enthalpies of isomers (gas phase, 298.15 K)

### C7H13N (±0.8 kJ/mol)

isomer: ΔH relative to the lowest isomer listed (kJ/mol)
C=CC/C=C\N(C)C: 15.8
C=CC/C=C/N(C)C: 0.0

### C6H7ClO2 (±1.7 kJ/mol)

C#CCC(=O)[C@@H](O)CCl: 144.3
O=CC/C=C\C(=O)CCl: 62.2
CC(=O)C(=C=O)CCCl: 13.0
O=C(O)C/C=C/C=C\Cl: 0.0

### C8H14F3N3O (±1 kJ/mol)

CN[C@@H]1C[C@H]2[C@@H](OC(F)(F)F)[C@@H](NN)[C@H]21: 6.1
CN[C@@H]1C[C@@H]2[C@H](OC(F)(F)F)[C@H](NN)[C@@H]21: 0.0

### C10H12N4O7S2 (±1.4 kJ/mol)

CC(=O)[C@@]1(O)S[C@]1(OCC#Cc1ncno1)S(=O)(=O)NCNO: 4.6
CC(=O)[C@@]1(O)S[C@@]1(OCC#Cc1ncno1)S(=O)(=O)NCNO: 0.0

### C4H8BF3O (±1.7 kJ/mol)

COCCBC(F)(F)F: 136.0
OCCCBC(F)(F)F: 100.8
COCBCC(F)(F)F: 95.1
CB(C)COC(F)(F)F: 0.0

### C7H8O3S (±2 kJ/mol)

C#CCC(=S)OCOC(C)=O: 228.2
C=Cc1cocc1S(C)(=O)=O: 195.0
O=C(CS)[C@@H](O)c1ccco1: 126.5
CS(=O)(=O)c1cccc(O)c1: 64.6
O=C(O)c1ccc(CCO)s1: 0.0

### C3H7FN2O (±1.4 kJ/mol)

NC[C@@H](CF)N=O: 330.0
CN(CCF)N=O: 306.2
NCNC(=O)CF: 58.9
CNC(=O)NCF: 27.5
NC(=O)C[C@@H](N)F: 0.0

### C10H10ClNO2 (±3 kJ/mol)

CC(=O)NCC(=O)c1ccc(Cl)cc1: 32.5
CC(=O)NC(=O)Cc1ccc(Cl)cc1: 0.0